## Vibrations (calculated, isolated molecules, harmonic)

### CC(=O)O[C@H]1NC(=O)[C@H]1C1CCC1, C9H13NO3

Vibrational wavenumbers, cm⁻¹: 51, 55, 69, 82, 87, 108, 134, 183, 198, 264, 357, 397, 438, 504, 518, 544, 604, 633, 675, 738, 772, 794, 816, 896, 911, 923, 938, 945, 972, 1003, 1017, 1029, 1052, 1073, 1099, 1127, 1163, 1186, 1204, 1214, 1254, 1260, 1267, 1277, 1280, 1286, 1309, 1345, 1382, 1393, 1399, 1420, 1481, 1484, 1488, 1491, 1519, 1798, 1859, 3056, 3062, 3066, 3066, 3069, 3082, 3114, 3120, 3126, 3138, 3143, 3183, 3624
Zero-point energy: 135.3 kcal/mol
Entropy at 298.15 K (vibrations below 60 cm^-1 counted as 60): 478.7 J/(mol K)
Rotational constants (GHz): 1.278, 0.573, 0.446

### CC(=O)O[C@H]1NC(=O)[C@@H]1C1CCC1, C9H13NO3

Vibrational wavenumbers, cm⁻¹: 48, 52, 62, 78, 100, 121, 134, 176, 196, 259, 358, 378, 415, 481, 536, 553, 600, 612, 708, 738, 756, 792, 826, 882, 917, 918, 940, 953, 988, 1006, 1016, 1033, 1071, 1075, 1094, 1125, 1159, 1172, 1205, 1213, 1258, 1262, 1268, 1276, 1279, 1286, 1302, 1341, 1380, 1395, 1399, 1422, 1481, 1485, 1488, 1492, 1520, 1798, 1858, 3047, 3057, 3067, 3069, 3071, 3095, 3109, 3116, 3126, 3140, 3144, 3184, 3626
Zero-point energy: 135.2 kcal/mol
Entropy at 298.15 K (vibrations below 60 cm^-1 counted as 60): 479.7 J/(mol K)
Rotational constants (GHz): 1.726, 0.424, 0.392

### CC(=O)O[C@H]1NC(=O)[C@H]1CC#N, C7H8N2O3

Vibrational wavenumbers, cm⁻¹: 42, 52, 68, 79, 114, 131, 143, 208, 255, 350, 366, 395, 458, 510, 534, 607, 620, 664, 690, 778, 871, 900, 930, 964, 1004, 1019, 1030, 1075, 1096, 1145, 1184, 1201, 1244, 1271, 1303, 1326, 1386, 1399, 1404, 1422, 1474, 1480, 1487, 1805, 1872, 2300, 3067, 3077, 3110, 3128, 3131, 3143, 3186, 3628
Zero-point energy: 94.5 kcal/mol
Entropy at 298.15 K (vibrations below 60 cm^-1 counted as 60): 461.2 J/(mol K)
Rotational constants (GHz): 1.065, 0.826, 0.509

### CC(=O)O[C@H]1NC(=O)[C@@H]1CC#N, C7H8N2O3

Vibrational wavenumbers, cm⁻¹: 42, 51, 69, 89, 98, 133, 143, 205, 289, 314, 356, 364, 474, 515, 537, 576, 609, 678, 711, 763, 872, 909, 930, 968, 1016, 1019, 1073, 1076, 1086, 1129, 1177, 1199, 1234, 1274, 1299, 1320, 1377, 1394, 1409, 1428, 1479, 1480, 1487, 1801, 1871, 2300, 3064, 3068, 3106, 3113, 3126, 3144, 3186, 3628
Zero-point energy: 94.4 kcal/mol
Entropy at 298.15 K (vibrations below 60 cm^-1 counted as 60): 462.4 J/(mol K)
Rotational constants (GHz): 1.159, 0.681, 0.470

### CC(=O)O[C@H]1NC(=O)[C@H]1CCO, C7H11NO4

Vibrational wavenumbers, cm⁻¹: 49, 54, 72, 86, 103, 135, 188, 190, 249, 279, 356, 398, 482, 516, 536, 553, 591, 609, 669, 709, 790, 834, 875, 924, 943, 976, 1017, 1026, 1067, 1075, 1107, 1118, 1159, 1190, 1206, 1237, 1264, 1276, 1314, 1340, 1389, 1398, 1403, 1404, 1422, 1460, 1480, 1486, 1487, 1518, 1799, 1844, 2990, 3044, 3068, 3074, 3097, 3108, 3120, 3144, 3185, 3627, 3712
Zero-point energy: 117.0 kcal/mol
Entropy at 298.15 K (vibrations below 60 cm^-1 counted as 60): 464.3 J/(mol K)
Rotational constants (GHz): 1.774, 0.541, 0.458

### CC(=O)O[C@H]1NC(=O)[C@@H]1CCO, C7H11NO4

Vibrational wavenumbers, cm⁻¹: 50, 53, 61, 82, 125, 137, 175, 193, 237, 289, 357, 365, 480, 493, 539, 553, 599, 609, 699, 711, 769, 804, 905, 924, 951, 1000, 1015, 1036, 1075, 1079, 1103, 1118, 1144, 1190, 1197, 1231, 1270, 1275, 1302, 1342, 1383, 1397, 1405, 1407, 1424, 1464, 1480, 1484, 1487, 1517, 1801, 1845, 2990, 3032, 3068, 3079, 3095, 3098, 3113, 3144, 3185, 3629, 3703
Zero-point energy: 116.9 kcal/mol
Entropy at 298.15 K (vibrations below 60 cm^-1 counted as 60): 465.6 J/(mol K)
Rotational constants (GHz): 2.275, 0.458, 0.413